Proton affinities of C=Cc1cc(S(C)(=O)=O)n[nH]1 (calculated, gas phase, 298.15 K, machine-learned potential, ±0.5 kcal/mol):

{"ion_formed": "C=Cc1cc(S(C)(=O)=O)[nH+][nH]1", "atom": "N", "proton_affinity_kcal_per_mol": 209.8}
{"ion_formed": "C=Cc1cc(S(C)(=O)=[OH+])n[nH]1", "atom": "O", "proton_affinity_kcal_per_mol": 201.0}